# Reaction thermochemistry, calculated (gas phase, 298.15 K, from a machine-learned potential, ±0.6 kcal/mol)

{"reaction": "C=COC1OCCC1F → C#COC1OCCC1F + [H][H]", "delta_h_kcal_per_mol": 52.2, "delta_g_kcal_per_mol": 42.7}
{"reaction": "C#COC1OCC(Cl)C1F + Cl → C#COC1OCCC1F + ClCl", "delta_h_kcal_per_mol": 25.3, "delta_g_kcal_per_mol": 24.5}
{"reaction": "C#COC1(Cl)OCCC1F + Cl → C#COC1OCCC1F + ClCl", "delta_h_kcal_per_mol": 27.5, "delta_g_kcal_per_mol": 26.6}
{"reaction": "Fc1[nH]ccc1Cl + Cl → Fc1ccc[nH]1 + ClCl", "delta_h_kcal_per_mol": 25.1, "delta_g_kcal_per_mol": 24.8}
{"reaction": "O=[N+]([O-])c1c[nH]c(F)c1 + O → Fc1ccc[nH]1 + O[N+](=O)[O-]", "delta_h_kcal_per_mol": 29.9, "delta_g_kcal_per_mol": 28.5}
{"reaction": "O=[N+]([O-])c1cc[nH]c1F + O → Fc1ccc[nH]1 + O[N+](=O)[O-]", "delta_h_kcal_per_mol": 27.0, "delta_g_kcal_per_mol": 25.7}
{"reaction": "Fc1cc(Cl)c[nH]1 + Cl → Fc1ccc[nH]1 + ClCl", "delta_h_kcal_per_mol": 26.7, "delta_g_kcal_per_mol": 26.4}
{"reaction": "S=C(CCl)OCS + Cl → CC(=S)OCS + ClCl", "delta_h_kcal_per_mol": 23.6, "delta_g_kcal_per_mol": 22.9}
{"reaction": "CC(=S)OC(S)Cl + Cl → CC(=S)OCS + ClCl", "delta_h_kcal_per_mol": 25.2, "delta_g_kcal_per_mol": 24.7}
{"reaction": "CC + S=COCS → CC(=S)OCS + C", "delta_h_kcal_per_mol": -9.3, "delta_g_kcal_per_mol": -8.9}
{"reaction": "CC(C)C(O)(O)CCC=O → CC(C)C(=O)CCC=O + O", "delta_h_kcal_per_mol": 5.3, "delta_g_kcal_per_mol": -7.4}
{"reaction": "CC(C)C(=O)CCC=NO + O → CC(C)C(=O)CCC=O + NO", "delta_h_kcal_per_mol": 11.5, "delta_g_kcal_per_mol": 9.8}
{"reaction": "CC(C)C + O=CCCC=O → CC(C)C(=O)CCC=O + C", "delta_h_kcal_per_mol": -9.9, "delta_g_kcal_per_mol": -8.7}
{"reaction": "COC(O)(CCC=O)C(C)C → CC(C)C(=O)CCC=O + CO", "delta_h_kcal_per_mol": 4.9, "delta_g_kcal_per_mol": -8.9}
{"reaction": "CC(C)C(=O)CCC(O)O → CC(C)C(=O)CCC=O + O", "delta_h_kcal_per_mol": 7.9, "delta_g_kcal_per_mol": -4.3}
{"reaction": "CC(C)C(=O)C(Cl)CC=O + Cl → CC(C)C(=O)CCC=O + ClCl", "delta_h_kcal_per_mol": 27.3, "delta_g_kcal_per_mol": 26.7}
{"reaction": "CC(C)C(=O)CCC(O)C#N → CC(C)C(=O)CCC=O + C#N", "delta_h_kcal_per_mol": 14.6, "delta_g_kcal_per_mol": 2.6}
{"reaction": "COC(O)CCC(=O)C(C)C → CC(C)C(=O)CCC=O + CO", "delta_h_kcal_per_mol": 12.7, "delta_g_kcal_per_mol": -1.0}